Computed conformers (gas phase, atoms numbered as in the SMILES, hydrogens last, ±0.004 eV)

**Cc1ccc(NC(=S)NN)cc1**

| conformer | shape | relative energy (eV) |
| --- | --- | --- |
| 1 | C4-C5-N6-C7 -130°; C5-N6-C7-S8 178°; N6-C7-N9-N10 172°; C7-N9-N10-H20 77° | 0.000 |
| 2 | C4-C5-N6-C7 174°; C5-N6-C7-S8 0°; N6-C7-N9-N10 16°; C7-N9-N10-H20 -137° | 0.033 |
| 3 | C4-C5-N6-C7 168°; C5-N6-C7-S8 3°; N6-C7-N9-N10 -14°; C7-N9-N10-H20 -103° | 0.037 |
| 4 | C4-C5-N6-C7 -134°; C5-N6-C7-S8 -1°; N6-C7-N9-N10 173°; C7-N9-N10-H20 -30° | 0.126 |
| 5 | C4-C5-N6-C7 -23°; C5-N6-C7-S8 142°; N6-C7-N9-N10 -28°; C7-N9-N10-H20 83° | 0.146 |

**Cc1ccc(NC(=S)N[S@](C)=O)cc1**

| conformer | shape | relative energy (eV) |
| --- | --- | --- |
| 1 | C4-C5-N6-C7 -126°; C5-N6-C7-S8 -178°; N6-C7-N9-S10 -163°; C7-N9-S10-C11 -91° | 0.000 |
| 2 | C4-C5-N6-C7 -57°; C5-N6-C7-S8 -177°; N6-C7-N9-S10 -160°; C7-N9-S10-C11 -91° | 0.006 |
| 3 | C4-C5-N6-C7 -10°; C5-N6-C7-S8 -6°; N6-C7-N9-S10 -42°; C7-N9-S10-C11 -174°; hydrogen bond N6-H···O12 2.06 Å | 0.053 |
| 4 | C4-C5-N6-C7 -147°; C5-N6-C7-S8 -153°; N6-C7-N9-S10 45°; C7-N9-S10-C11 -158° | 0.090 |

**Cc1ccc(NC(=S)NS)cc1**

| conformer | shape | relative energy (eV) |
| --- | --- | --- |
| 1 | C4-C5-N6-C7 15°; C5-N6-C7-S8 -1°; N6-C7-N9-S10 2°; C7-N9-S10-H20 85° | 0.000 |
| 2 | C4-C5-N6-C7 51°; C5-N6-C7-S8 -177°; N6-C7-N9-S10 -179°; C7-N9-S10-H20 -65° | 0.105 |
| 3 | C4-C5-N6-C7 34°; C5-N6-C7-S8 -150°; N6-C7-N9-S10 40°; C7-N9-S10-H20 -105° | 0.108 |

**Cc1ccc(NC(=S)N[Si](C)(C)C)cc1**

| conformer | shape | relative energy (eV) |
| --- | --- | --- |
| 1 | C4-C5-N6-C7 -125°; C5-N6-C7-S8 180°; N6-C7-N9-Si10 180°; C7-N9-Si10-C11 -179° | 0.000 |
| 2 | C4-C5-N6-C7 -51°; C5-N6-C7-S8 2°; N6-C7-N9-Si10 178°; C7-N9-Si10-C11 -62° | 0.150 |
| 3 | C4-C5-N6-C7 141°; C5-N6-C7-S8 -3°; N6-C7-N9-Si10 -27°; C7-N9-Si10-C11 -173° | 0.197 |
| 4 | C4-C5-N6-C7 139°; C5-N6-C7-S8 -4°; N6-C7-N9-Si10 -29°; C7-N9-Si10-C11 -169° | 0.197 |